## Conformers of C1CC(C[SiH2]C2CCC2)C1 (calculated, gas phase, atoms numbered as in the SMILES, hydrogens last, ±0.004 eV)

{"conformer": "1", "shape": "C2-C3-C4-Si5 -176°; C3-C4-Si5-C6 66°; C4-Si5-C6-C7 61°", "relative_energy_ev": 0.000}
{"conformer": "2", "shape": "C2-C3-C4-Si5 67°; C3-C4-Si5-C6 60°; C4-Si5-C6-C7 60°", "relative_energy_ev": 0.007}
{"conformer": "3", "shape": "C2-C3-C4-Si5 -174°; C3-C4-Si5-C6 -180°; C4-Si5-C6-C7 -51°", "relative_energy_ev": 0.016}
{"conformer": "4", "shape": "C2-C3-C4-Si5 -172°; C3-C4-Si5-C6 178°; C4-Si5-C6-C7 -172°", "relative_energy_ev": 0.016}
{"conformer": "5", "shape": "C2-C3-C4-Si5 -174°; C3-C4-Si5-C6 180°; C4-Si5-C6-C7 -55°", "relative_energy_ev": 0.023}